# Geometry (calculated, isolated molecules, Å, at the energy minimum)

23
C10H10O2S
O 0.181 -1.822 1.295
C -1.288 1.800 1.136
H -2.042 -2.546 -4.061
H -0.328 1.006 -2.018
S 1.137 1.871 0.361
C -1.265 -1.519 -2.197
H 1.546 2.990 2.489
C 0.957 -1.619 0.401
H 2.689 -2.368 1.367
C -0.503 1.430 0.080
C -0.785 -0.823 -1.005
H -1.004 2.806 3.089
O 0.603 -1.144 -0.820
H -1.961 0.920 -1.373
H -2.353 1.619 1.165
C -0.917 0.695 -1.155
C 2.438 -1.832 0.459
C 0.769 2.549 1.889
H 2.928 -0.860 0.457
H 2.773 -2.379 -0.419
C -1.680 -2.058 -3.190
H -1.333 -1.159 -0.126
C -0.561 2.442 2.176
SMILES: C#C[C@H](Cc1cccs1)OC(C)=O